## Geometry (computed, gas phase, Å, at the energy minimum)

31
C9H9BF3N3O6
F -4.2460 -1.6532 2.3112
H 0.0737 0.2202 -3.1090
C -3.1727 -1.1836 1.7002
H 3.3442 1.6236 -0.2662
C -2.4756 -0.8276 -0.5373
O 3.1127 2.0642 -3.4411
C -1.8978 -0.6217 -2.8198
C -0.4244 0.0325 -1.0393
N -1.3410 -0.3396 -0.1107
O 1.5168 -1.6829 0.5491
C 0.8148 0.1685 1.8439
C 1.4992 0.6303 3.1026
N 1.0919 -1.3246 1.6349
H -3.7899 -1.4193 -2.1312
H -2.1156 -0.7340 -3.8719
C 2.9765 1.6300 -1.2801
H 3.7788 2.4707 -3.9989
C -2.8288 -1.0020 -1.8747
N 3.7196 2.1252 -2.1832
O 1.3188 0.8573 0.7544
F -2.9454 0.0466 2.1528
H 1.1343 0.0693 3.9565
B 0.9339 0.6389 -0.5394
C -0.6771 -0.0932 -2.3991
O -3.4430 -1.2105 0.3705
O 0.8369 -2.0503 2.5758
H 2.5763 0.5032 3.0127
F -2.1369 -1.9419 2.0289
H -0.2693 0.2118 1.8974
H 1.2790 1.6857 3.2414
O 1.7558 1.1064 -1.5302
SMILES: C[C@@H](OB(O/C=N\O)c1cccc(OC(F)(F)F)n1)[N+](=O)[O-]

31
C9H10B2N4O5S
C -0.5105 -1.8312 1.3696
O -0.8294 4.5697 0.9885
H 3.6052 -0.5924 -0.0400
C -0.0692 0.9265 -0.9438
C 1.9353 0.2987 -2.0930
H -1.1960 -1.2750 -0.5258
O -1.2746 2.3916 0.8515
H -3.6235 -1.4124 -0.0220
C -0.6459 1.0790 -2.2090
C -2.9029 -1.8906 0.6374
H 0.2518 3.3180 -0.1734
H -1.6800 1.3939 -2.3026
N 1.3673 -2.8677 1.8750
C -0.5673 3.5022 0.5302
O 3.2095 -0.1727 0.7238
O 1.2895 0.8663 1.5689
N -0.0147 0.8627 -3.3664
H -2.8182 -2.9422 0.3695
N 0.5629 -2.4022 0.8831
C 1.2594 0.4763 -3.2945
B -0.9835 1.1524 0.3219
S -0.5240 -1.8630 3.0649
H 1.7411 0.7513 2.4089
H 1.7597 0.3052 -4.2387
O -1.7117 0.1548 0.8884
C 1.2775 0.5197 -0.8850
H 2.9750 -0.0033 -2.1204
C -1.5606 -1.2041 0.4995
B 1.9871 0.3691 0.5066
H -3.2630 -1.8122 1.6620
N 0.9536 -2.6684 3.0650
SMILES: C[C@@H](OB(OC=O)c1cnccc1B(O)O)c1nnns1

44
C15H20F3N3O3
H -0.7705 -3.5418 -0.8201
C -0.1266 -2.8450 -0.3000
C 1.5629 -1.0866 1.0148
H -1.3606 -0.0010 -1.3421
H -4.1217 -1.7081 -2.9954
C 0.8359 -3.3257 0.5783
N -2.3271 -2.8532 -2.5969
H 3.3197 3.3162 -1.5563
H 4.2725 0.4954 -1.3312
H -2.8102 -2.5934 -0.0285
C -2.9145 1.4485 1.1469
C 3.5288 2.8561 -0.5816
H 2.8857 0.8810 -2.3717
C 0.4752 0.8798 -0.0238
C -0.2523 -1.4714 -0.5391
H -3.1154 2.3933 0.6463
H -2.5982 -0.9724 -3.7262
C 3.1896 0.6010 -1.3553
C 0.6028 -0.5776 0.1363
F -1.3683 1.4251 4.0820
C -1.4312 1.2744 1.3002
H 2.7481 -0.3595 -1.1129
H 3.2694 3.5617 0.2035
H 0.9131 -4.3910 0.7450
O -0.9046 2.3514 2.1126
C -2.3716 -1.7243 -1.6835
O -0.8395 1.3810 0.0446
H -1.1647 0.3265 1.7720
C -0.4358 2.0090 3.3142
H 2.2065 -0.3836 1.5269
C -3.0481 -1.6060 -2.9760
N -1.1722 -0.9846 -1.4779
H 4.5959 2.6538 -0.5191
N 2.7983 1.6154 -0.3887
H 1.1093 2.8376 -0.1133
F 0.5892 1.1499 3.2528
H -3.3149 0.6259 0.5568
O -3.1896 -1.8960 -0.5719
H 2.4384 -2.8221 1.9235
H -3.3889 1.4516 2.1252
H -1.4234 -2.8501 -3.0574
F -0.0201 3.1024 3.9298
C 1.4362 1.8062 -0.1797
C 1.6921 -2.4501 1.2370
SMILES: C[C@@H](O/C(=C/N(C)C)c1ccccc1N[C@@]1(O)CN1)OC(F)(F)F

44
C15H20F3N3O3
N 0.2906 1.2125 -1.6780
C -0.6209 3.0803 -0.3921
C 1.5508 -0.6335 1.0343
H -2.8957 -4.5892 0.2138
H -0.5178 2.8923 -3.5937
H 1.0315 3.8801 -3.6653
H -2.8377 -3.5982 -1.2553
C -2.8336 -3.5685 -0.1588
H -2.0876 0.5968 2.1566
H 0.3878 -3.3381 0.6978
H 3.0127 0.1746 -0.2809
C -0.3970 1.7131 -0.5614
C -0.4219 -3.6621 0.0555
H 3.6568 -0.4119 1.2636
O 1.4767 -1.6500 2.0644
H -0.1208 -3.5271 -0.9893
F 1.2366 -2.2617 4.1181
C -1.4093 3.5443 0.6534
C 2.9418 -0.6110 0.4693
C 1.1402 2.0582 -2.4215
H 0.7070 0.3089 -1.4979
C 1.2583 -1.2164 3.3093
C -0.9354 0.8041 0.3751
H 0.7434 0.9884 -4.0925
N -1.6389 -2.9369 0.3698
F 2.2154 -0.3782 3.7332
C -0.6735 -0.6435 0.2600
N 1.3603 1.7411 -3.8120
O 0.6649 -0.9982 0.0226
H 2.9786 2.5587 -2.3871
C -1.6568 -1.5595 0.3433
C -1.7101 1.2991 1.4256
C -1.9712 2.6564 1.5614
O 2.2929 2.4308 -1.7250
H -2.6516 -1.1420 0.4303
H -3.7148 -3.0253 0.1751
H 1.2609 0.3226 1.4726
C 0.5511 2.9385 -3.4441
H -0.1780 3.7839 -1.0806
H 3.1655 -1.5747 0.0161
F 0.1000 -0.5617 3.4398
H -1.5702 4.6079 0.7612
H -0.6077 -4.7201 0.2304
H -2.5735 3.0155 2.3830
SMILES: C[C@@H](O/C(=C\N(C)C)c1ccccc1N[C@]1(O)CN1)OC(F)(F)F

34
C11H10N6O7
C -2.0370 -0.9557 -0.9249
C -0.7829 0.4367 0.6963
N -2.0392 -0.9799 -3.4263
C -2.5187 -1.3466 -2.2285
H 1.9672 2.7998 -2.0087
C -1.1473 -0.2945 4.0272
O 0.6944 -0.1310 -3.7072
H 0.4956 3.1181 -1.0647
O -0.6629 0.8038 -1.6866
H 3.9530 -0.4799 1.8089
H 0.3856 2.8816 -2.8206
C -0.5214 -0.3761 2.8343
H -1.2111 -0.4360 -3.6401
C -1.1467 0.0143 -0.6792
H 3.4479 -0.1345 3.4214
C 0.9952 -0.3813 4.4424
O -0.2558 1.4800 0.9629
C 0.9074 2.5809 -1.9139
H 1.8321 -0.4138 5.1165
H -2.4730 -1.4784 -0.0886
N -3.6681 -2.2743 -3.7667
N -3.5438 -2.1581 -2.4260
O -1.1360 -0.4973 1.6161
C 1.9493 -0.5503 2.0635
N -2.7625 -1.5783 -4.3778
O 1.6794 -0.7377 0.8865
C 0.7013 1.1087 -1.6716
N 1.3775 0.3544 -2.8172
H 1.2073 0.7348 -0.7867
O -0.2180 -0.3020 5.0240
O 2.5906 0.3345 -2.7726
C 0.8907 -0.4301 3.0863
N 3.2285 -0.4706 2.5039
H -2.1787 -0.2411 4.3176
SMILES: C[C@@H](O/C(=C\c1nnn[nH]1)C(=O)Oc1cocc1C(N)=O)[N+](=O)[O-]

28
C9H9N5O3S2
O -0.0216 0.7839 -0.9714
C 0.6341 -2.3522 0.2096
N 1.9440 1.8337 1.2532
N 0.8442 -3.5584 0.6422
C -0.1467 1.7672 2.1902
N 0.7872 -1.4237 1.2256
H 2.0242 2.3926 -1.3194
H 1.0160 -1.3713 -1.6287
C 0.2483 -2.0025 -1.1851
C 1.0522 2.8766 -1.2749
C 0.6434 1.9237 1.0210
O 1.1480 -3.4039 1.9555
H -2.2205 -3.1442 -0.9793
C -1.0861 -1.2830 -1.2139
H 0.1727 -2.9196 -1.7647
O -2.0173 0.5351 0.0481
H -0.8674 2.5537 -0.3352
H -3.1400 -1.6146 -0.5251
S 2.1221 1.5603 2.8418
C 0.1220 2.1026 -0.3751
S -2.0575 -1.4133 -2.7392
H 0.6300 2.9412 -2.2751
C -1.1195 0.1034 -0.6275
N 1.0950 -2.0511 2.2673
N 0.5592 1.5606 3.2879
C -2.3285 -2.0720 -1.0714
H -1.2245 1.7932 2.2250
H 1.1871 3.8821 -0.8813
SMILES: C[C@@H](OC(=O)[C@@]1(Cc2nnon2)CS1)c1cnsn1